## Enthalpies of homolysis, computed (isolated molecules, 298.15 K, ±0.5 kcal/mol)

### O=Cc1ccc(F)nc1

| bond | radicals formed | enthalpy of homolysis (kcal/mol) |
| --- | --- | --- |
| C-C | formyl radical ([CH]=O) + Fc1cc[c]cn1 | 100.1 |
| C-F | O=Cc1cc[c]nc1 + fluorine atom ([F]) | 126.6 |
| C-H | O=[C]c1ccc(F)nc1 + hydrogen atom ([H]) | 91.3 |
| C-H | O=Cc1[c]cc(F)nc1 + hydrogen atom ([H]) | 114.4 |
| C-H | O=Cc1c[c]c(F)nc1 + hydrogen atom ([H]) | 115.3 |
| C-H | O=Cc1[c]nc(F)cc1 + hydrogen atom ([H]) | 108.9 |

### O=Cc1ccc(S)nc1

| bond | radicals formed | enthalpy of homolysis (kcal/mol) |
| --- | --- | --- |
| C-C | formyl radical ([CH]=O) + Sc1cc[c]cn1 | 100.2 |
| C-S | O=Cc1cc[c]nc1 + sulfanyl radical ([SH]) | 85.9 |
| C-H | O=[C]c1ccc(S)nc1 + hydrogen atom ([H]) | 91.2 |
| C-H | O=Cc1[c]cc(S)nc1 + hydrogen atom ([H]) | 113.6 |
| C-H | O=Cc1c[c]c(S)nc1 + hydrogen atom ([H]) | 113.8 |
| S-H | O=Cc1ccc([S])nc1 + hydrogen atom ([H]) | 87.8 |
| C-H | O=Cc1[c]nc(S)cc1 + hydrogen atom ([H]) | 108.0 |

### OCc1ccc(F)nc1

| bond | radicals formed | enthalpy of homolysis (kcal/mol) |
| --- | --- | --- |
| C-O | hydroxyl radical ([OH]) + [CH2]c1ccc(F)nc1 | 81.9 |
| C-C | [CH2]O + Fc1cc[c]cn1 | 101.0 |
| C-F | OCc1cc[c]nc1 + fluorine atom ([F]) | 126.4 |
| O-H | [O]Cc1ccc(F)nc1 + hydrogen atom ([H]) | 105.6 |
| C-H | O[CH]c1ccc(F)nc1 + hydrogen atom ([H]) | 83.8 |
| C-H | OCc1[c]cc(F)nc1 + hydrogen atom ([H]) | 113.6 |
| C-H | OCc1c[c]c(F)nc1 + hydrogen atom ([H]) | 114.9 |
| C-H | OCc1[c]nc(F)cc1 + hydrogen atom ([H]) | 108.7 |

### OCc1ccc(O)cn1

| bond | radicals formed | enthalpy of homolysis (kcal/mol) |
| --- | --- | --- |
| C-O | hydroxyl radical ([OH]) + [CH2]c1ccc(O)cn1 | 84.0 |
| C-C | [CH2]O + Oc1cc[c]nc1 | 98.4 |
| C-O | OCc1cc[c]cn1 + hydroxyl radical ([OH]) | 111.5 |
| O-H | [O]Cc1ccc(O)cn1 + hydrogen atom ([H]) | 106.2 |
| C-H | O[CH]c1ccc(O)cn1 + hydrogen atom ([H]) | 80.1 |
| C-H | OCc1[c]cc(O)cn1 + hydrogen atom ([H]) | 113.1 |
| C-H | OCc1c[c]c(O)cn1 + hydrogen atom ([H]) | 113.3 |
| O-H | [O]c1ccc(CO)nc1 + hydrogen atom ([H]) | 87.7 |
| C-H | OCc1ccc(O)[c]n1 + hydrogen atom ([H]) | 107.6 |

### OCc1ccc(O)nc1

| bond | radicals formed | enthalpy of homolysis (kcal/mol) |
| --- | --- | --- |
| C-O | hydroxyl radical ([OH]) + [CH2]c1ccc(O)nc1 | 81.7 |
| C-C | [CH2]O + Oc1cc[c]cn1 | 101.1 |
| C-O | OCc1cc[c]nc1 + hydroxyl radical ([OH]) | 115.2 |
| O-H | [O]Cc1ccc(O)nc1 + hydrogen atom ([H]) | 105.7 |
| C-H | O[CH]c1ccc(O)nc1 + hydrogen atom ([H]) | 84.3 |
| C-H | OCc1[c]cc(O)nc1 + hydrogen atom ([H]) | 113.2 |
| C-H | OCc1c[c]c(O)nc1 + hydrogen atom ([H]) | 114.7 |
| O-H | [O]c1ccc(CO)cn1 + hydrogen atom ([H]) | 96.2 |
| C-H | OCc1[c]nc(O)cc1 + hydrogen atom ([H]) | 108.5 |

### Oc1ccc(Br)cn1

| bond | radicals formed | enthalpy of homolysis (kcal/mol) |
| --- | --- | --- |
| C-O | hydroxyl radical ([OH]) + Brc1cc[c]nc1 | 115.2 |
| C-Br | Oc1cc[c]cn1 + bromine atom ([Br]) | 82.7 |
| O-H | [O]c1ccc(Br)cn1 + hydrogen atom ([H]) | 95.8 |
| C-H | Oc1[c]cc(Br)cn1 + hydrogen atom ([H]) | 114.8 |
| C-H | Oc1c[c]c(Br)cn1 + hydrogen atom ([H]) | 113.9 |
| C-H | Oc1ccc(Br)[c]n1 + hydrogen atom ([H]) | 109.8 |